## Bond strengths (computed, isolated molecules, 298.15 K, ±2 kJ/mol)

### C#Cc1cc(CN)cc(S(C)(=O)=O)n1

{"bond": "C-C", "radicals_formed": "[C]#C + CS(=O)(=O)c1cc(CN)c[c]n1", "bond_dissociation_enthalpy_kj_per_mol": 561}
{"bond": "C-H", "radicals_formed": "[C]#Cc1cc(CN)cc(S(C)(=O)=O)n1 + hydrogen atom, [H]", "bond_dissociation_enthalpy_kj_per_mol": 560}
{"bond": "C-H", "radicals_formed": "C#Cc1cc(CN)[c]c(S(C)(=O)=O)n1 + hydrogen atom, [H]", "bond_dissociation_enthalpy_kj_per_mol": 485}
{"bond": "C-H", "radicals_formed": "C#Cc1[c]c(CN)cc(S(C)(=O)=O)n1 + hydrogen atom, [H]", "bond_dissociation_enthalpy_kj_per_mol": 481}
{"bond": "C-H", "radicals_formed": "C#Cc1cc(CN)cc(S([CH2])(=O)=O)n1 + hydrogen atom, [H]", "bond_dissociation_enthalpy_kj_per_mol": 438}
{"bond": "N-H", "radicals_formed": "C#Cc1cc(C[NH])cc(S(C)(=O)=O)n1 + hydrogen atom, [H]", "bond_dissociation_enthalpy_kj_per_mol": 419}
{"bond": "C-C", "radicals_formed": "C#Cc1c[c]cc(S(C)(=O)=O)n1 + [CH2]N", "bond_dissociation_enthalpy_kj_per_mol": 406}
{"bond": "C-H", "radicals_formed": "C#Cc1cc([CH]N)cc(S(C)(=O)=O)n1 + hydrogen atom, [H]", "bond_dissociation_enthalpy_kj_per_mol": 326}
{"bond": "C-S", "radicals_formed": "C#Cc1cc(CN)c[c]n1 + C[S](=O)=O", "bond_dissociation_enthalpy_kj_per_mol": 322}
{"bond": "C-N", "radicals_formed": "C#Cc1cc([CH2])cc(S(C)(=O)=O)n1 + amino radical, [NH2]", "bond_dissociation_enthalpy_kj_per_mol": 313}
{"bond": "C-S", "radicals_formed": "C#Cc1cc(CN)cc([S](=O)=O)n1 + methyl radical, [CH3]", "bond_dissociation_enthalpy_kj_per_mol": 307}

### O=C(OCC1CC1)c1cccc(C2CC2)c1

{"bond": "C-H", "radicals_formed": "O=C(OCC1CC1)c1[c]c(C2CC2)ccc1 + hydrogen atom, [H]", "bond_dissociation_enthalpy_kj_per_mol": 477}
{"bond": "C-H", "radicals_formed": "O=C(OCC1CC1)c1[c]ccc(C2CC2)c1 + hydrogen atom, [H]", "bond_dissociation_enthalpy_kj_per_mol": 473}
{"bond": "C-C", "radicals_formed": "O=C(OCC1CC1)c1c[c]ccc1 + [CH]1CC1", "bond_dissociation_enthalpy_kj_per_mol": 468}
{"bond": "C-H", "radicals_formed": "O=C(OCC1CC1)c1c[c]cc(C2CC2)c1 + hydrogen atom, [H]", "bond_dissociation_enthalpy_kj_per_mol": 467}
{"bond": "C-H", "radicals_formed": "O=C(OCC1CC1)c1cc[c]c(C2CC2)c1 + hydrogen atom, [H]", "bond_dissociation_enthalpy_kj_per_mol": 465}
{"bond": "C-H", "radicals_formed": "O=C(OCC1[CH]C1)c1cccc(C2CC2)c1 + hydrogen atom, [H]", "bond_dissociation_enthalpy_kj_per_mol": 453}
{"bond": "C-H", "radicals_formed": "O=C(OCC1CC1)c1cccc(C2[CH]C2)c1 + hydrogen atom, [H]", "bond_dissociation_enthalpy_kj_per_mol": 448}
{"bond": "C-H", "radicals_formed": "O=C(OC[C]1CC1)c1cccc(C2CC2)c1 + hydrogen atom, [H]", "bond_dissociation_enthalpy_kj_per_mol": 446}
{"bond": "C-C", "radicals_formed": "O=[C]OCC1CC1 + [c]1cccc(C2CC2)c1", "bond_dissociation_enthalpy_kj_per_mol": 445}
{"bond": "C-O", "radicals_formed": "O=[C]c1cccc(C2CC2)c1 + [O]CC1CC1", "bond_dissociation_enthalpy_kj_per_mol": 414}
{"bond": "C-C", "radicals_formed": "[CH2]OC(=O)c1cccc(C2CC2)c1 + [CH]1CC1", "bond_dissociation_enthalpy_kj_per_mol": 407}
{"bond": "C-H", "radicals_formed": "O=C(OCC1CC1)c1cccc([C]2CC2)c1 + hydrogen atom, [H]", "bond_dissociation_enthalpy_kj_per_mol": 406}
{"bond": "C-H", "radicals_formed": "O=C(O[CH]C1CC1)c1cccc(C2CC2)c1 + hydrogen atom, [H]", "bond_dissociation_enthalpy_kj_per_mol": 396}
{"bond": "C-O", "radicals_formed": "[O]C(=O)c1cccc(C2CC2)c1 + [CH2]C1CC1", "bond_dissociation_enthalpy_kj_per_mol": 358}

### OCCn1ccc(Br)c1

{"bond": "C-H", "radicals_formed": "OCCn1[c]c(Br)cc1 + hydrogen atom, [H]", "bond_dissociation_enthalpy_kj_per_mol": 508}
{"bond": "C-H", "radicals_formed": "OCCn1c[c]c(Br)c1 + hydrogen atom, [H]", "bond_dissociation_enthalpy_kj_per_mol": 506}
{"bond": "C-H", "radicals_formed": "OCCn1[c]cc(Br)c1 + hydrogen atom, [H]", "bond_dissociation_enthalpy_kj_per_mol": 502}
{"bond": "O-H", "radicals_formed": "[O]CCn1ccc(Br)c1 + hydrogen atom, [H]", "bond_dissociation_enthalpy_kj_per_mol": 448}
{"bond": "C-O", "radicals_formed": "hydroxyl radical, [OH] + [CH2]Cn1ccc(Br)c1", "bond_dissociation_enthalpy_kj_per_mol": 402}
{"bond": "C-H", "radicals_formed": "O[CH]Cn1ccc(Br)c1 + hydrogen atom, [H]", "bond_dissociation_enthalpy_kj_per_mol": 401}
{"bond": "C-H", "radicals_formed": "OC[CH]n1ccc(Br)c1 + hydrogen atom, [H]", "bond_dissociation_enthalpy_kj_per_mol": 398}
{"bond": "C-Br", "radicals_formed": "OCCn1c[c]cc1 + bromine atom, [Br]", "bond_dissociation_enthalpy_kj_per_mol": 364}
{"bond": "C-C", "radicals_formed": "[CH2]O + [CH2]n1ccc(Br)c1", "bond_dissociation_enthalpy_kj_per_mol": 341}
{"bond": "C-N", "radicals_formed": "[CH2]CO + BrC1=C[N]C=C1", "bond_dissociation_enthalpy_kj_per_mol": 339}

### CC#Cc1ccc(Cl)[nH]1

{"bond": "C-C", "radicals_formed": "[C]#CC + Clc1cc[c][nH]1", "bond_dissociation_enthalpy_kj_per_mol": 619}
{"bond": "C-H", "radicals_formed": "CC#Cc1c[c]c(Cl)[nH]1 + hydrogen atom, [H]", "bond_dissociation_enthalpy_kj_per_mol": 505}
{"bond": "C-H", "radicals_formed": "CC#Cc1[c]cc(Cl)[nH]1 + hydrogen atom, [H]", "bond_dissociation_enthalpy_kj_per_mol": 502}
{"bond": "C-C", "radicals_formed": "methyl radical, [CH3] + [C]#Cc1ccc(Cl)[nH]1", "bond_dissociation_enthalpy_kj_per_mol": 479}
{"bond": "C-Cl", "radicals_formed": "CC#Cc1cc[c][nH]1 + chlorine atom, [Cl]", "bond_dissociation_enthalpy_kj_per_mol": 425}
{"bond": "C-H", "radicals_formed": "[CH2]C#Cc1ccc(Cl)[nH]1 + hydrogen atom, [H]", "bond_dissociation_enthalpy_kj_per_mol": 365}
{"bond": "N-H", "radicals_formed": "CC#CC1=CC=C(Cl)[N]1 + hydrogen atom, [H]", "bond_dissociation_enthalpy_kj_per_mol": 362}